# Vibrations (computed, gas phase, harmonic)

## CCO[C@]1([C@H](CF)NN[C@H]2CCCN2)CNCCCOC1, C14H29FN4O2

Vibrational wavenumbers, cm⁻¹: 18, 25, 34, 43, 60, 71, 81, 85, 105, 110, 139, 164, 204, 220, 222, 233, 258, 258, 277, 288, 309, 317, 346, 352, 375, 420, 431, 439, 486, 531, 537, 564, 608, 644, 698, 737, 753, 770, 776, 793, 818, 820, 853, 874, 877, 896, 902, 922, 924, 940, 947, 962, 967, 996, 1009, 1019, 1026, 1036, 1064, 1088, 1094, 1102, 1120, 1127, 1134, 1149, 1152, 1161, 1163, 1184, 1190, 1193, 1220, 1220, 1237, 1240, 1262, 1263, 1269, 1279, 1286, 1310, 1319, 1321, 1324, 1337, 1340, 1350, 1368, 1378, 1384, 1388, 1390, 1402, 1407, 1414, 1419, 1424, 1439, 1452, 1466, 1476, 1481, 1489, 1492, 1494, 1502, 1506, 1507, 1509, 1513, 1524, 1526, 1527, 1533, 2976, 3001, 3008, 3013, 3027, 3029, 3038, 3044, 3044, 3045, 3063, 3069, 3070, 3074, 3077, 3078, 3088, 3092, 3099, 3109, 3110, 3119, 3126, 3129, 3131, 3442, 3491, 3526, 3582
Zero-point energy: 281.9 kcal/mol
Entropy at 298.15 K (vibrations below 60 cm^-1 counted as 60): 648.7 J/(mol K)
Rotational constants (GHz): 0.427, 0.190, 0.158

## CCO[C@]1([C@H](CF)NN[C@@H]2CCCN2)CNCCCOC1, C14H29FN4O2

Vibrational wavenumbers, cm⁻¹: 28, 44, 52, 56, 61, 88, 90, 104, 118, 135, 151, 183, 196, 211, 238, 252, 262, 273, 283, 288, 318, 325, 344, 357, 395, 413, 434, 449, 476, 532, 535, 556, 578, 608, 641, 688, 689, 776, 798, 803, 814, 824, 866, 887, 894, 902, 906, 915, 921, 930, 943, 959, 965, 990, 1009, 1021, 1038, 1043, 1054, 1070, 1074, 1088, 1095, 1123, 1127, 1141, 1152, 1171, 1177, 1182, 1188, 1199, 1218, 1227, 1238, 1252, 1258, 1265, 1273, 1287, 1309, 1311, 1320, 1325, 1332, 1346, 1350, 1357, 1360, 1368, 1385, 1386, 1400, 1404, 1410, 1419, 1428, 1435, 1440, 1456, 1476, 1489, 1491, 1492, 1498, 1502, 1504, 1505, 1508, 1510, 1514, 1515, 1517, 1519, 1530, 2926, 2964, 2983, 2990, 3015, 3037, 3039, 3043, 3048, 3048, 3050, 3053, 3055, 3067, 3070, 3076, 3092, 3101, 3105, 3106, 3116, 3123, 3123, 3132, 3184, 3438, 3508, 3518, 3599
Zero-point energy: 282.0 kcal/mol
Entropy at 298.15 K (vibrations below 60 cm^-1 counted as 60): 638.6 J/(mol K)
Rotational constants (GHz): 0.557, 0.173, 0.159